Computed geometry and vibrations (isolated molecules, Å, at the energy minimum)

**CCC/N=C\COC, C6H13NO**

21
CCC/N=C\COC C6H13NO
H 1.282 -1.125 -0.883
H 0.983 0.483 0.649
C -0.663 1.725 1.269
C 0.054 -3.210 -1.823
C -0.266 1.789 2.735
H -0.576 -3.460 -0.963
H 0.461 2.583 2.906
N 0.126 1.503 -1.029
H -0.234 -3.827 -2.669
H 0.185 0.851 3.062
H -1.128 1.983 3.370
H -0.330 0.468 -2.706
H -1.117 2.666 0.954
O -0.120 -1.866 -2.205
H -0.378 -1.182 -0.273
C 0.230 -0.985 -1.166
C 0.531 1.441 0.368
H 1.097 -3.415 -1.564
C -0.005 0.416 -1.669
H -1.416 0.949 1.114
H 1.285 2.214 0.522

Vibrational wavenumbers, cm⁻¹: 25, 79, 87, 98, 180, 221, 237, 238, 308, 384, 438, 531, 618, 759, 819, 904, 913, 996, 1010, 1062, 1070, 1082, 1141, 1178, 1188, 1188, 1239, 1264, 1276, 1319, 1327, 1363, 1396, 1415, 1418, 1478, 1499, 1501, 1502, 1508, 1511, 1519, 1529, 1720, 2969, 2996, 3001, 3004, 3036, 3038, 3052, 3067, 3087, 3112, 3120, 3121, 3145
Zero-point energy: 492.2 kJ/mol
Entropy at 298.15 K (vibrations below 60 cm^-1 counted as 60): 413.4 J/(mol K)
Rotational constants (GHz): 4.201, 0.798, 0.707

**CCC/N=C\c1ccc(Cl)cc1, C10H12ClN**

24
CCC/N=C\c1ccc(Cl)cc1 C10H12ClN
H 2.036 -0.038 -0.554
H 0.044 -0.912 2.448
H -0.088 -0.656 -1.177
H -2.696 -1.857 0.020
C 1.601 3.148 0.462
H -3.368 -2.459 -1.495
C 0.232 1.669 1.748
H 2.835 2.247 -1.039
H -1.142 -3.509 -1.034
C 2.095 2.077 -0.271
C 0.188 -0.770 1.377
C -2.554 -1.882 -1.060
H -0.479 1.507 2.548
C -1.201 -2.485 -1.405
C 0.671 2.957 1.475
C -0.052 -1.687 -0.808
H 0.898 -2.123 -1.126
H -2.629 -0.860 -1.434
N -0.115 -1.765 0.643
C 1.633 0.796 0.003
Cl 2.169 4.746 0.121
H -1.073 -2.522 -2.489
H 0.308 3.801 2.041
C 0.688 0.576 1.007

Vibrational wavenumbers, cm⁻¹: 24, 59, 71, 125, 157, 185, 232, 287, 298, 328, 363, 415, 429, 476, 544, 599, 641, 705, 747, 774, 820, 846, 854, 879, 932, 946, 958, 977, 988, 1035, 1083, 1120, 1121, 1124, 1166, 1199, 1219, 1275, 1303, 1307, 1329, 1374, 1398, 1408, 1416, 1441, 1482, 1488, 1506, 1515, 1528, 1613, 1642, 1693, 3000, 3035, 3041, 3059, 3086, 3087, 3111, 3123, 3179, 3202, 3214, 3217
Zero-point energy: 519.2 kJ/mol
Entropy at 298.15 K (vibrations below 60 cm^-1 counted as 60): 451.7 J/(mol K)
Rotational constants (GHz): 2.009, 0.323, 0.313

**CCC/N=C/c1ccncc1, C9H12N2**

23
CCC/N=C/c1ccncc1 C9H12N2
C 1.871 1.616 -3.428
H 0.363 0.223 -2.768
C -0.931 -0.551 1.464
H 0.505 2.056 -1.077
H 0.652 -1.993 1.307
H -0.384 -3.514 2.989
H 1.998 -0.266 -2.375
C 1.333 0.596 -2.437
H 1.987 1.181 -4.419
H -0.959 1.311 0.313
C -0.865 -2.583 2.721
C -2.632 -1.181 3.030
C -2.134 -0.271 2.104
C -0.284 -1.743 1.784
H 2.845 1.991 -3.112
C 1.182 1.192 -1.045
N -2.021 -2.323 3.346
H -2.675 0.641 1.890
C -0.373 0.401 0.490
H 2.158 1.544 -0.702
H 1.199 2.470 -3.515
N 0.728 0.186 -0.105
H -3.564 -0.983 3.543

Vibrational wavenumbers, cm⁻¹: 39, 65, 75, 108, 160, 236, 250, 294, 339, 385, 407, 499, 542, 655, 676, 751, 762, 828, 867, 894, 899, 922, 976, 992, 1006, 1009, 1043, 1079, 1084, 1102, 1142, 1181, 1230, 1251, 1264, 1272, 1319, 1330, 1353, 1388, 1412, 1419, 1442, 1495, 1504, 1509, 1519, 1529, 1607, 1646, 1703, 2970, 3008, 3037, 3044, 3057, 3088, 3113, 3122, 3172, 3179, 3190, 3216
Zero-point energy: 512.3 kJ/mol
Entropy at 298.15 K (vibrations below 60 cm^-1 counted as 60): 429.1 J/(mol K)
Rotational constants (GHz): 4.230, 0.406, 0.382

**CCC/N=C\c1ccncc1, C9H12N2**

23
CCC/N=C\c1ccncc1 C9H12N2
C 0.529 0.285 -1.366
H -2.131 -1.178 0.267
H 0.101 -1.552 3.918
H 2.677 0.448 -1.434
C 0.561 -1.127 -0.906
C 0.133 -1.204 2.887
H 0.964 -1.699 2.388
C 1.707 2.262 -2.048
C -0.566 2.291 -2.092
H -1.613 0.514 -1.506
H 2.632 2.796 -2.222
H -1.469 2.846 -2.310
N -0.155 -1.709 -0.031
H 1.326 -1.738 -1.383
H -2.006 -1.023 2.691
H -1.363 -2.568 2.150
C -1.174 -1.494 2.165
N 0.583 2.939 -2.294
H 0.338 -0.132 2.901
C 1.732 0.947 -1.602
H -0.997 0.099 0.727
C -0.648 0.982 -1.632
C -1.161 -0.984 0.732

Vibrational wavenumbers, cm⁻¹: 26, 60, 101, 130, 192, 223, 262, 313, 383, 398, 431, 501, 565, 673, 698, 752, 773, 808, 857, 878, 892, 933, 947, 959, 986, 1005, 1008, 1084, 1091, 1107, 1121, 1167, 1220, 1243, 1261, 1276, 1304, 1354, 1374, 1399, 1413, 1417, 1444, 1483, 1489, 1506, 1515, 1528, 1600, 1643, 1694, 3004, 3035, 3042, 3062, 3087, 3093, 3111, 3123, 3173, 3176, 3192, 3209
Zero-point energy: 513.2 kJ/mol
Entropy at 298.15 K (vibrations below 60 cm^-1 counted as 60): 422.2 J/(mol K)
Rotational constants (GHz): 2.404, 0.563, 0.544

**CC/N=C\B(O)O, C3H8BNO2**

15
CC/N=C\B(O)O C3H8BNO2
N -0.510 -0.781 -1.038
B -1.100 0.290 1.271
O -2.135 0.323 2.161
O 0.088 0.822 1.657
H 1.383 0.333 -2.492
H 0.040 1.169 2.552
C -1.330 -0.306 -0.179
H 1.292 -1.761 -1.127
C 1.606 0.341 -1.426
H 1.116 -0.788 0.341
H 1.266 1.287 -1.007
H 2.685 0.274 -1.294
H -2.943 -0.065 1.826
H -2.372 -0.317 -0.515
C 0.913 -0.820 -0.730

Vibrational wavenumbers, cm⁻¹: 24, 57, 197, 214, 254, 344, 412, 428, 530, 597, 619, 674, 796, 829, 886, 915, 1015, 1040, 1046, 1124, 1186, 1298, 1328, 1372, 1405, 1417, 1448, 1498, 1506, 1530, 1670, 3018, 3045, 3052, 3096, 3128, 3132, 3842, 3888
Zero-point energy: 322.2 kJ/mol
Entropy at 298.15 K (vibrations below 60 cm^-1 counted as 60): 369.5 J/(mol K)
Rotational constants (GHz): 5.140, 1.594, 1.304

**CC/N=C\C(N)=O, C4H8N2O**

15
CC/N=C\C(N)=O C4H8N2O
C -1.174 -0.384 0.012
C 1.013 -0.666 0.909
H 1.736 -0.539 -1.113
N -2.184 1.716 -0.531
H 1.914 -2.144 -0.381
H -3.049 1.305 -0.237
H 1.055 0.412 1.057
H -2.160 2.695 -0.752
N -0.327 -1.138 0.580
H -2.154 -0.814 -0.197
H 2.997 -0.828 0.090
C -1.002 1.054 -0.414
C 1.976 -1.073 -0.196
H 1.290 -1.167 1.836
O 0.069 1.571 -0.663

Vibrational wavenumbers, cm⁻¹: 38, 90, 216, 218, 227, 273, 387, 442, 482, 580, 693, 741, 825, 850, 908, 931, 1044, 1091, 1125, 1187, 1304, 1319, 1373, 1404, 1434, 1498, 1506, 1522, 1627, 1700, 1765, 3048, 3059, 3084, 3108, 3129, 3141, 3608, 3747
Zero-point energy: 327.3 kJ/mol
Entropy at 298.15 K (vibrations below 60 cm^-1 counted as 60): 366.0 J/(mol K)
Rotational constants (GHz): 5.649, 1.721, 1.425